**Geometry (computed, isolated molecules, Å, at the energy minimum)**

36
C12H21NOS
C -1.4431 0.2421 -2.4606
C 0.1189 0.2033 -0.5664
H -0.6374 -0.3363 4.8656
C 1.6934 -1.6563 -1.2902
C -1.3301 0.5192 -0.9751
H 0.9132 2.1334 0.1683
C -0.0435 -0.3190 0.8659
H 1.0717 -0.0333 -2.4285
H 0.0045 1.5647 1.8969
C -0.1849 -0.0458 3.9196
C 0.5866 -0.7165 -1.7197
H -2.4757 0.1715 -2.7957
C -1.9398 1.4600 0.9884
H -1.2678 -1.8767 -1.9847
N -1.2321 0.3644 2.9954
H 1.4428 -2.1743 -0.3632
H -1.9385 -0.2824 -0.5279
H 0.4717 0.8026 4.1093
H 0.9057 -0.5737 1.3342
S 2.7680 0.7193 -0.1099
O -1.7731 1.7240 -0.4045
C 1.1186 1.3616 -0.5698
H -0.6701 -1.2170 0.8651
C -0.6806 -1.1047 -2.4875
H -1.8877 -0.3968 2.8662
H 3.2988 -0.4964 -2.1154
H -0.9231 0.9852 -3.0679
C 2.9507 -0.7912 -1.1248
H -2.8133 0.8055 1.1144
C -0.7395 0.7917 1.6930
H 3.7581 -1.3349 -0.6355
H -2.1546 2.4084 1.4728
H 1.9007 -2.4146 -2.0490
H -0.4567 -1.4521 -3.4951
H 0.4329 -0.8770 3.5634
H 1.1553 1.8419 -1.5472

Structure: CN[C@@H]1CO[C@H]2CC[C@@H]3CCSC[C@]32C1

29
C9H12ClN3O3S
N 2.5336 0.3717 -1.3456
N -1.4883 -2.1783 4.2254
O -2.2516 0.7275 -1.4029
H 2.5841 1.3303 -1.6686
H 0.9616 -0.9882 -3.5272
H -1.1799 -1.0009 -1.5630
H 2.3254 0.8380 0.7355
C -2.1719 0.7413 0.0375
O -0.6522 0.2542 -3.0878
H -2.3064 -0.3919 4.8707
H 1.1538 -1.1395 -1.1651
O -0.4809 -0.8639 0.8943
S -0.7482 -2.6758 2.8260
C -1.0850 0.0777 -1.7843
H 3.9813 0.7034 0.1189
Cl 0.1867 2.3845 -1.1724
H -0.3412 1.1754 1.2160
H -2.7991 -0.0458 0.4558
C -0.9259 -1.1170 2.1192
C -1.8091 -0.9202 4.0719
N -1.5207 -0.2645 2.9048
C 1.1948 -0.1087 -1.5231
H 1.2936 0.7564 -3.5344
C 0.7634 -0.0446 -3.0222
H 3.0089 -0.7487 0.3479
H -2.5258 1.7092 0.3794
C -0.6850 0.4920 0.4472
C 2.9767 0.2955 0.0392
C 0.0073 0.6310 -0.8933

Structure: CN[C@@H]1CO[C@@H]2OC[C@@H](Oc3ncns3)[C@]21Cl

29
C9H12ClN3O3S
Cl 0.5118 -2.1491 -1.3595
C -2.0945 -0.4366 -1.5416
H -0.1165 1.5235 0.3268
H 2.8869 2.9425 -0.0193
H -2.0278 -0.6886 -2.5962
C -0.0609 -2.4338 1.6850
H 0.2391 -0.2431 1.7375
H -0.3014 -2.3321 2.7424
H -0.8181 2.7738 -1.6355
O 1.9221 -1.2178 1.0610
C 2.5831 -0.1204 0.7257
H -0.0937 0.4444 -1.8201
H -2.4735 2.3204 -1.2123
C -0.7612 0.1814 -0.9929
H 0.6664 -3.2298 1.5450
C 3.0964 1.9064 0.2001
C -0.2389 -1.0156 -0.2089
N 2.0645 1.0567 0.5017
N -1.0114 1.2989 -0.0970
N 4.3282 1.4729 0.1774
O -2.3682 -1.6678 -0.8300
C -1.4771 2.4847 -0.8068
C -1.5595 -1.5793 0.2873
O -1.2477 -2.7674 0.9432
S 4.2933 -0.1426 0.5540
C 0.5015 -1.0968 1.1141
H -1.9853 -0.8569 1.0028
H -2.9174 0.2576 -1.3770
H -1.5403 3.3144 -0.1068

Structure: CN[C@@H]1CO[C@H]2OC[C@@H](Oc3ncns3)[C@@]21Cl

33
C8H17BN2O5
C -0.0129 -1.0152 1.4196
H 1.5138 0.9534 0.8491
H 0.5186 4.3916 -2.3353
C -2.0148 0.7840 -1.7879
C 0.6386 3.3130 -2.2499
H -0.7289 1.3311 0.5524
N -0.6063 2.7413 -1.7483
B 1.2434 -1.9234 3.4205
H 2.7722 -3.1306 3.2562
O -2.1263 -0.6176 -1.6379
H -2.3981 -0.5518 0.4066
N 0.5809 -1.3223 -1.0001
H -0.8612 3.1887 -0.8775
H 0.8255 2.9227 -3.2496
H -0.7337 -0.6200 2.1322
H 1.7442 -2.1102 1.1784
C 1.0450 -1.6861 1.8937
O 2.2309 -2.7203 3.9301
H -2.3371 1.0268 -2.7961
O 1.2503 1.2052 -0.0416
O 0.5071 -2.7487 -0.8542
H 0.0534 0.8609 -2.3370
O 0.4008 -1.3140 4.3000
C -0.1090 0.8334 -0.2076
H 1.5086 3.0979 -1.6261
C -0.2976 -0.6877 -0.0234
C -0.5931 1.2966 -1.5750
H -1.8975 -2.1034 -0.2949
H -2.6876 1.2914 -1.0811
C -1.7544 -1.0269 -0.3463
H 0.1822 -3.0184 -1.7161
H 1.5388 -1.0907 -0.7599
H 0.6044 -1.5505 5.2069

Structure: CN[C@@H]1COC[C@@](/C=C/B(O)O)(NO)[C@H]1O

29
C8H18NOP
C 1.3261 2.2599 0.5110
C 0.9573 -0.8549 0.7964
H 3.3435 1.8321 -1.6856
H -1.4403 -0.0959 -1.5518
H -3.3821 1.6885 0.8362
N -1.6377 0.6445 0.3700
H 1.8204 3.2027 0.2753
C -1.0941 -0.3543 -0.5474
H -1.1996 -2.4728 -0.9814
C -3.0192 0.9991 0.0764
H -3.7063 0.1450 0.0365
H 0.3667 2.4758 0.9749
H -2.6371 -1.8366 -0.1579
H 0.6865 -0.1824 1.6121
H 0.7847 -0.9790 -1.3303
C 0.4380 -0.3088 -0.5326
O -1.0667 -2.1705 1.0586
P 1.0463 1.3641 -1.0665
H 1.9553 1.7056 1.2080
H 0.6925 -2.9427 0.3133
C 0.3512 -2.2229 1.0690
H 2.8351 0.2631 -2.3031
H 3.2967 0.4389 -0.5966
H -3.0573 1.5096 -0.8854
H 0.6332 -2.5951 2.0519
H -1.5838 0.2699 1.3100
H 2.0465 -0.9341 0.7888
C 2.7957 0.9234 -1.4367
C -1.5515 -1.7724 -0.2129

Structure: CN[C@@H]1COCC[C@@H]1P(C)C

31
C9H14BrN5OS
C 0.0751 3.4299 -0.4903
Br -3.8486 -4.1117 -0.0548
N -0.7477 -5.3320 1.9617
C -1.3227 -3.3750 1.1972
H 0.8321 2.5895 -3.6838
H 0.5764 -3.6856 2.3310
C -0.4789 -1.0981 1.1124
C 0.8337 2.2243 -1.0395
H 1.7300 0.4855 -0.0536
C -0.3385 -4.0396 1.8984
O 0.5510 -1.3612 1.7099
N -1.4414 -2.0380 0.8410
H 0.1213 1.5996 -1.6009
N -1.9201 -5.5643 1.3573
H -1.7085 0.3902 0.3952
H 2.5437 1.8334 -2.0356
C -2.2661 -4.3747 0.8947
H 1.0829 4.1862 -2.9645
N 1.9567 2.6387 -1.8615
C 1.5466 3.2156 -3.1341
C 1.2966 1.4561 0.1875
H -0.6196 3.8631 -1.2056
H -0.2741 -6.0971 2.4025
S -0.8688 2.8167 0.9403
H 0.7865 4.1888 -0.1674
H 0.3628 1.1044 2.1119
C 0.0760 1.2669 1.0754
H -2.2426 -1.7948 0.2846
N -0.7603 0.1563 0.6359
H 2.4229 3.3732 -3.7582
H 2.0437 2.0538 0.7127

Structure: CN[C@@H]1CS[C@@H](NC(=O)Nc2c[nH]nc2Br)C1